Geometry, calculated (isolated molecules, Å, at the energy minimum)

C[C@H]1C[C@H](C)[C@H](CSc2ncnc3c2[C@@H](N)CN3)C[C@@H]1CO, C16H26N4OS:

Rotational constants (GHz): 0.486, 0.123, 0.118

48
C16H26N4OS
C -1.3788 1.9738 4.1766
C -0.2602 1.5839 3.2190
C -0.0657 0.0669 3.2317
C 1.0398 -0.4244 2.2957
C 2.4259 -0.0371 2.8088
C 0.7473 0.0759 0.8737
C 1.8031 -0.4093 -0.1131
S 1.3109 -0.2398 -1.8447
C 0.2016 -1.5868 -2.0199
N 0.0326 -2.4583 -1.0059
C -0.8043 -3.4687 -1.2265
N -1.5069 -3.7445 -2.3307
C -1.3116 -2.8602 -3.3040
C -0.4771 -1.7451 -3.2088
C -0.4587 -1.0257 -4.5344
N 0.7373 -1.2698 -5.3430
C -1.7042 -1.6365 -5.2152
N -1.8756 -2.9312 -4.5472
C 0.5798 1.5908 0.8429
C -0.5255 2.0622 1.7871
C -0.7216 3.5695 1.6846
O 0.3658 4.3193 2.2121
H -1.4547 3.0530 4.2960
H -1.2038 1.5436 5.1631
H -2.3404 1.5996 3.8171
H 0.6609 2.0635 3.5619
H 0.1465 -0.2626 4.2525
H -1.0117 -0.4028 2.9402
H 0.9942 -1.5174 2.2640
H 2.5703 1.0427 2.8329
H 3.2167 -0.4664 2.1939
H 2.5632 -0.4072 3.8251
H -0.2043 -0.3745 0.5753
H 2.7209 0.1753 -0.0357
H 2.0403 -1.4583 0.0533
H -0.9335 -4.1582 -0.4023
H -0.5672 0.0524 -4.4269
H 0.8902 -2.2696 -5.4205
H 1.5491 -0.8966 -4.8650
H -1.5380 -1.7571 -6.2824
H -2.5757 -0.9981 -5.0526
H -2.7252 -3.4571 -4.6574
H 0.3539 1.9111 -0.1781
H 1.5300 2.0614 1.1221
H -1.4668 1.6051 1.4515
H -0.8992 3.8394 0.6384
H -1.5929 3.8832 2.2554
H 1.1233 4.1906 1.6392

C[C@H]1C[C@H](C)[C@@H](CSc2ncnc3c2[C@H](N)CN3)C[C@@H]1CO, C16H26N4OS:

Rotational constants (GHz): 0.460, 0.161, 0.137

48
C16H26N4OS
C 4.7542 -0.6799 0.5091
C 3.5953 0.2149 0.9404
C 2.9706 0.9415 -0.2538
C 2.1639 0.0314 -1.1810
C 1.6126 0.8433 -2.3465
C 1.0799 -0.6913 -0.3749
C 0.2483 -1.6624 -1.2204
S -1.2673 -0.9622 -1.9178
C -2.2188 -0.7477 -0.4589
N -1.7958 -1.3234 0.6843
C -2.5594 -1.1491 1.7567
N -3.7221 -0.4929 1.8511
C -4.1085 0.0497 0.7007
C -3.3811 -0.0086 -0.4898
C -4.0930 0.7712 -1.5592
N -3.2403 1.8010 -2.1527
C -5.2538 1.4272 -0.7617
N -5.2835 0.7186 0.5209
C 1.7028 -1.4623 0.7907
C 2.5370 -0.5791 1.7196
C 1.6600 0.3446 2.5496
O 0.8224 -0.4582 3.3737
H 5.5078 -0.1022 -0.0272
H 5.2315 -1.1347 1.3774
H 4.4260 -1.4854 -0.1469
H 4.0086 0.9744 1.6124
H 2.3059 1.7354 0.1020
H 3.7586 1.4367 -0.8278
H 2.8345 -0.7357 -1.5875
H 0.8958 1.5865 -1.9918
H 1.1050 0.2198 -3.0817
H 2.4210 1.3691 -2.8563
H 0.4010 0.0632 0.0339
H 0.8092 -2.0180 -2.0870
H -0.0527 -2.5238 -0.6296
H -2.1910 -1.5981 2.6702
H -4.5024 0.0810 -2.3067
H -3.6994 2.2067 -2.9593
H -2.3799 1.3841 -2.4887
H -5.0166 2.4838 -0.6270
H -6.2103 1.3340 -1.2714
H -5.7266 1.1299 1.3239
H 2.3321 -2.2608 0.3852
H 0.9077 -1.9380 1.3645
H 3.0512 -1.2276 2.4357
H 2.2997 0.9851 3.1655
H 1.0527 0.9906 1.9095
H 0.2070 0.1179 3.8288

CCOCN(C)[C@](N)(Br)c1nn[nH]n1, C6H13BrN6O:

Rotational constants (GHz): 0.665, 0.458, 0.343

27
C6H13BrN6O
C -0.2649 -0.5775 -2.7576
C 1.0462 -0.3875 -2.0196
O 1.3195 -1.4427 -1.1014
C 0.5402 -1.3922 0.0597
N 0.8970 -0.2532 0.8888
C 2.1387 -0.4833 1.6204
C -0.1392 0.3704 1.5917
N 0.3674 1.4857 2.3425
Br -0.9755 -0.8540 3.0167
C -1.2629 0.7650 0.6616
N -1.1491 1.8989 -0.0756
N -2.2447 1.9943 -0.7802
N -2.9624 0.9373 -0.4551
N -2.4069 0.1359 0.4382
H -0.3886 0.2151 -3.4949
H -0.2787 -1.5380 -3.2696
H -1.1208 -0.5352 -2.0842
H 1.0615 0.5699 -1.4941
H 1.8773 -0.4040 -2.7212
H -0.5245 -1.3514 -0.1661
H 0.7418 -2.3225 0.5948
H 2.5546 0.4512 1.9747
H 2.8333 -0.9528 0.9296
H 1.9674 -1.1442 2.4760
H -0.3397 1.8178 2.9832
H 0.5860 2.2316 1.6895
H -3.8730 0.7656 -0.8475

CO[C@H](CCC(C)=O)N=O, C6H11NO3:

Rotational constants (GHz): 2.048, 0.798, 0.688

21
C6H11NO3
C -2.0026 -1.9291 0.1022
O -1.3648 -0.7498 0.5649
C -1.2872 0.2283 -0.4198
C -0.4699 1.3996 0.0969
C 0.8532 0.9659 0.7036
C 1.7956 0.3017 -0.2755
C 3.0250 -0.3355 0.3169
O 1.5758 0.2847 -1.4673
N -2.6674 0.7561 -0.6914
O -2.7378 1.3235 -1.7544
H -1.4758 -2.3346 -0.7652
H -3.0423 -1.7349 -0.1660
H -1.9700 -2.6467 0.9156
H -0.8878 -0.1626 -1.3599
H -1.0583 1.9195 0.8550
H -0.3087 2.0809 -0.7369
H 0.6884 0.2873 1.5414
H 1.3771 1.8343 1.1130
H 3.6892 -0.6688 -0.4738
H 3.5407 0.3672 0.9710
H 2.7275 -1.1868 0.9300